# Calculated geometry and vibrations (isolated molecules, Å, at the energy minimum)

## [SiH3]/C=C\C=N\[C@@H]1CO1, C5H9NOSi

Frequencies (harmonic, cm-1): 30, 90, 124, 164, 224, 296, 334, 404, 464, 579, 627, 640, 678, 750, 793, 826, 901, 923, 956, 975, 996, 1007, 1018, 1027, 1100, 1127, 1159, 1174, 1202, 1289, 1370, 1410, 1416, 1525, 1614, 1688, 2214, 2260, 2266, 3100, 3116, 3141, 3167, 3169, 3216
Zero-point energy: 338 kJ/mol
Entropy at 298.15 K (vibrations below 60 cm^-1 counted as 60): 389.4 J/(mol K)
Rotational constants (GHz): 3.593, 0.944, 0.792

17
C5H9NOSi
C 1.2565 -1.2907 -2.1764
H 0.6513 0.8115 -2.4146
O 2.2781 -0.3706 -1.7567
H -3.5093 0.7238 1.4859
H -2.0772 1.7360 -0.1204
H 1.2427 -1.5077 -3.2360
C 1.0148 0.1597 0.6136
H 1.0978 -2.1253 -1.5053
H 2.0871 -0.0224 0.5506
N 0.2950 0.2295 -0.4379
C 0.3983 0.3234 1.9311
H -2.3116 -0.6850 -0.0123
Si -2.2253 0.5657 0.7610
C 0.9182 0.0458 -1.6977
C -0.9231 0.4982 2.1050
H -1.2635 0.6121 3.1290
H 1.0700 0.2962 2.7810

## [SiH3]/C=C\C=N\Oc1ccccc1, C9H11NOSi

Frequencies (harmonic, cm-1): 18, 40, 64, 68, 139, 158, 196, 248, 289, 339, 394, 416, 474, 510, 547, 621, 633, 647, 666, 702, 764, 777, 785, 840, 850, 911, 950, 959, 967, 972, 982, 998, 1002, 1019, 1024, 1046, 1099, 1105, 1170, 1182, 1235, 1257, 1319, 1342, 1351, 1412, 1493, 1527, 1602, 1644, 1647, 1663, 2254, 2256, 2264, 3127, 3153, 3165, 3185, 3193, 3205, 3213, 3247
Zero-point energy: 457 kJ/mol
Entropy at 298.15 K (vibrations below 60 cm^-1 counted as 60): 463.8 J/(mol K)
Rotational constants (GHz): 3.286, 0.259, 0.241

23
C9H11NOSi
Si -2.9883 -0.9382 -3.8038
H 0.7822 -0.7254 -2.9078
H 2.3611 0.0040 0.5280
C 0.9147 1.0473 3.9595
H -1.7438 -0.2727 -1.1326
C -1.1288 -0.9380 -3.7818
H -3.4628 0.0799 -4.7607
C -0.6970 -0.3447 -1.4096
C -0.2907 -0.6856 -2.7585
H 3.8736 0.4509 2.4344
N 0.2267 -0.1251 -0.5474
H -0.6511 -1.1749 -4.7284
H 0.5010 1.3400 4.9141
H -3.5553 -0.6522 -2.4734
H 2.9559 1.1205 4.6311
H -1.0104 0.8878 2.9975
O -0.3419 0.1949 0.6808
C 2.8056 0.5496 2.5671
C 0.0612 0.7976 2.8947
H -3.4650 -2.2586 -4.2575
C 1.9655 0.2942 1.4863
C 2.2922 0.9251 3.8017
C 0.5953 0.4234 1.6664

## [SiH3]/C=C/C=N/S, C3H7NSSi

Frequencies (harmonic, cm-1): 75, 103, 123, 200, 220, 267, 319, 378, 447, 642, 643, 764, 825, 832, 946, 956, 964, 973, 1019, 1022, 1156, 1240, 1313, 1370, 1603, 1644, 2250, 2253, 2261, 2720, 3052, 3120, 3165
Zero-point energy: 232 kJ/mol
Entropy at 298.15 K (vibrations below 60 cm^-1 counted as 60): 375.7 J/(mol K)
Rotational constants (GHz): 21.620, 0.609, 0.597

13
C3H7NSSi
C 1.0769 -0.0989 -0.3613
H 2.3239 1.3352 1.5763
H 1.1103 -0.6945 -1.2705
H 3.3125 1.4698 -0.6201
H -1.2699 -1.0178 -1.2914
H -4.7129 -0.3795 0.3623
C -1.3569 -0.4259 -0.3767
N -2.4797 -0.1931 0.2002
C -0.1316 0.1091 0.1916
H 3.5813 -0.5175 0.6779
S -3.8519 -0.8587 -0.5380
H -0.2505 0.6926 1.0975
Si 2.6485 0.5791 0.3522

## [SiH3]/N=C/C=C\CCl, C4H8ClNSi

Frequencies (harmonic, cm-1): 28, 84, 118, 128, 185, 254, 280, 378, 458, 545, 696, 714, 726, 810, 840, 939, 962, 965, 968, 989, 997, 1019, 1130, 1210, 1265, 1284, 1382, 1444, 1502, 1663, 1697, 2209, 2272, 2274, 2998, 3104, 3166, 3180, 3193
Zero-point energy: 287 kJ/mol
Entropy at 298.15 K (vibrations below 60 cm^-1 counted as 60): 397.1 J/(mol K)
Rotational constants (GHz): 4.461, 0.567, 0.524

15
C4H8ClNSi
H 2.2804 -3.3715 0.3558
H 0.6376 1.1035 1.8477
H -1.3700 2.3555 1.4801
H -0.1133 -0.5247 -0.6912
H -3.1420 1.2489 0.1361
Cl -2.1225 2.6626 -1.4236
C 0.4821 -0.2590 0.1911
H 1.2980 -2.4476 -1.6470
H 3.5217 -1.7925 -0.9696
H -1.9404 0.3948 -0.8407
C -0.0057 0.8433 1.0174
Si 2.1823 -2.1698 -0.4890
N 1.5631 -0.8684 0.4832
C -1.1377 1.5336 0.8146
C -2.1335 1.2913 -0.2648

## CC(=O)O/C=C/C=O, C5H6O3

Frequencies (harmonic, cm-1): 69, 78, 103, 113, 168, 290, 334, 358, 496, 560, 593, 671, 860, 904, 983, 1013, 1018, 1072, 1149, 1176, 1239, 1270, 1325, 1412, 1427, 1479, 1486, 1697, 1751, 1837, 2929, 3069, 3144, 3188, 3208, 3214
Zero-point energy: 273 kJ/mol
Entropy at 298.15 K (vibrations below 60 cm^-1 counted as 60): 387.8 J/(mol K)
Rotational constants (GHz): 8.709, 0.779, 0.718

14
C5H6O3
H -2.6599 -0.4579 -2.5210
H -0.9306 -0.5943 -2.9333
O -2.0410 -0.8645 -0.0526
H 2.2475 0.8869 0.3392
H -0.3186 -0.5155 1.3688
C 1.5830 0.4027 1.0398
H -1.5979 0.9744 -2.5116
H 1.3023 -0.2915 3.0832
C -1.6633 -0.0917 -2.3056
C -1.3412 -0.3410 -0.8689
O -0.0783 0.1291 -0.5871
C 2.0258 0.2150 2.4194
C 0.3691 -0.0288 0.6911
O 3.1032 0.5769 2.8386